Effects of one substituent (calculated, gas phase, 298.15 K, ±0.6 kcal/mol)

Bond dissociation enthalpy:

{"substituent": "tert-butyl", "molecule": "CC(C)(C)CC(C)(C)CO", "product": "C[C](CO)CC(C)(C)C + [CH3]", "bond_dissociation_enthalpy_kcal_per_mol": 82.1}
{"substituent": "isopropyl", "molecule": "CC(C)CC(C)(C)CO", "product": "C[C](CO)CC(C)C + [CH3]", "bond_dissociation_enthalpy_kcal_per_mol": 84.4}
{"substituent": "bromo", "molecule": "CC(C)(CO)CBr", "product": "[CH3] + C[C](CO)CBr", "bond_dissociation_enthalpy_kcal_per_mol": 84.5}
{"substituent": "methylsulfonyl", "molecule": "CC(C)(CO)CS(C)(=O)=O", "product": "[CH3] + C[C](CO)CS(C)(=O)=O", "bond_dissociation_enthalpy_kcal_per_mol": 85.0}
{"substituent": "mercapto", "molecule": "CC(C)(CO)CS", "product": "[CH3] + C[C](CO)CS", "bond_dissociation_enthalpy_kcal_per_mol": 86.1}
{"substituent": "benzyl", "molecule": "CC(C)(CO)CCc1ccccc1", "product": "[CH3] + C[C](CO)CCc1ccccc1", "bond_dissociation_enthalpy_kcal_per_mol": 86.1}
{"substituent": "dimethylamino", "molecule": "CN(C)CC(C)(C)CO", "product": "C[C](CO)CN(C)C + [CH3]", "bond_dissociation_enthalpy_kcal_per_mol": 86.2}
{"substituent": "aminomethyl", "molecule": "CC(C)(CO)CCN", "product": "[CH3] + C[C](CO)CCN", "bond_dissociation_enthalpy_kcal_per_mol": 86.2}
{"substituent": "formyl", "molecule": "CC(C)(CO)CC=O", "product": "[CH3] + C[C](CO)CC=O", "bond_dissociation_enthalpy_kcal_per_mol": 86.2}
{"substituent": "trifluoromethyl", "molecule": "CC(C)(CO)CC(F)(F)F", "product": "[CH3] + C[C](CO)CC(F)(F)F", "bond_dissociation_enthalpy_kcal_per_mol": 86.5}
{"substituent": "chloro", "molecule": "CC(C)(CO)CCl", "product": "[CH3] + C[C](CO)CCl", "bond_dissociation_enthalpy_kcal_per_mol": 86.5}
{"substituent": "hydroxymethyl", "molecule": "CC(C)(CO)CCO", "product": "[CH3] + C[C](CO)CCO", "bond_dissociation_enthalpy_kcal_per_mol": 86.6}
{"substituent": "carbamoyl", "molecule": "CC(C)(CO)CC(N)=O", "product": "[CH3] + C[C](CO)CC(N)=O", "bond_dissociation_enthalpy_kcal_per_mol": 86.7}
{"substituent": "methylthio", "molecule": "CSCC(C)(C)CO", "product": "CSC[C](C)CO + [CH3]", "bond_dissociation_enthalpy_kcal_per_mol": 87.0}
{"substituent": "ethyl", "molecule": "CCCC(C)(C)CO", "product": "CCC[C](C)CO + [CH3]", "bond_dissociation_enthalpy_kcal_per_mol": 87.1}
{"substituent": "acetyl", "molecule": "CC(=O)CC(C)(C)CO", "product": "C[C](CO)CC(C)=O + [CH3]", "bond_dissociation_enthalpy_kcal_per_mol": 87.2}
{"substituent": "methyl", "molecule": "CCC(C)(C)CO", "product": "CC[C](C)CO + [CH3]", "bond_dissociation_enthalpy_kcal_per_mol": 87.4}
{"substituent": "nitro", "molecule": "CC(C)(CO)C[N+](=O)[O-]", "product": "[CH3] + C[C](CO)C[N+](=O)[O-]", "bond_dissociation_enthalpy_kcal_per_mol": 87.6}
{"substituent": "cyclopropyl", "molecule": "CC(C)(CO)CC1CC1", "product": "[CH3] + C[C](CO)CC1CC1", "bond_dissociation_enthalpy_kcal_per_mol": 87.6}
{"substituent": "vinyl", "molecule": "C=CCC(C)(C)CO", "product": "C=CC[C](C)CO + [CH3]", "bond_dissociation_enthalpy_kcal_per_mol": 87.7}
{"substituent": "H", "molecule": "CC(C)(C)CO", "product": "[CH3] + C[C](C)CO", "bond_dissociation_enthalpy_kcal_per_mol": 87.7}
{"substituent": "phenyl", "molecule": "CC(C)(CO)Cc1ccccc1", "product": "[CH3] + C[C](CO)Cc1ccccc1", "bond_dissociation_enthalpy_kcal_per_mol": 87.7}
{"substituent": "carboxy", "molecule": "CC(C)(CO)CC(=O)O", "product": "[CH3] + C[C](CO)CC(=O)O", "bond_dissociation_enthalpy_kcal_per_mol": 88.1}
{"substituent": "methoxycarbonyl", "molecule": "COC(=O)CC(C)(C)CO", "product": "COC(=O)C[C](C)CO + [CH3]", "bond_dissociation_enthalpy_kcal_per_mol": 88.2}
{"substituent": "acetoxy", "molecule": "CC(=O)OCC(C)(C)CO", "product": "C[C](CO)COC(C)=O + [CH3]", "bond_dissociation_enthalpy_kcal_per_mol": 88.3}
{"substituent": "fluoro", "molecule": "CC(C)(CO)CF", "product": "[CH3] + C[C](CO)CF", "bond_dissociation_enthalpy_kcal_per_mol": 88.6}
{"substituent": "methoxy", "molecule": "COCC(C)(C)CO", "product": "COC[C](C)CO + [CH3]", "bond_dissociation_enthalpy_kcal_per_mol": 89.2}
{"substituent": "hydroxy", "molecule": "CC(C)(CO)CO", "product": "[CH3] + C[C](CO)CO", "bond_dissociation_enthalpy_kcal_per_mol": 89.2}
{"substituent": "amino", "molecule": "CC(C)(CN)CO", "product": "[CH3] + C[C](CN)CO", "bond_dissociation_enthalpy_kcal_per_mol": 89.5}
{"substituent": "acetamido", "molecule": "CC(=O)NCC(C)(C)CO", "product": "C[C](CO)CNC(C)=O + [CH3]", "bond_dissociation_enthalpy_kcal_per_mol": 89.8}
{"substituent": "ethynyl", "molecule": "C#CCC(C)(C)CO", "product": "C#CC[C](C)CO + [CH3]", "bond_dissociation_enthalpy_kcal_per_mol": 89.8}
{"substituent": "cyano", "molecule": "CC(C)(CO)CC#N", "product": "[CH3] + C[C](CO)CC#N", "bond_dissociation_enthalpy_kcal_per_mol": 90.2}

Deprotonation enthalpy:

{"substituent": "nitro", "molecule": "O=C(NC(CO)[N+](=O)[O-])c1ccccc1", "product": "O=C(N[C-](CO)[N+](=O)[O-])c1ccccc1", "deprotonation_enthalpy_kcal_per_mol": 337.4}
{"substituent": "formyl", "molecule": "O=CC(CO)NC(=O)c1ccccc1", "product": "O=C[C-](CO)NC(=O)c1ccccc1", "deprotonation_enthalpy_kcal_per_mol": 341.1}
{"substituent": "acetyl", "molecule": "CC(=O)C(CO)NC(=O)c1ccccc1", "product": "CC(=O)[C-](CO)NC(=O)c1ccccc1", "deprotonation_enthalpy_kcal_per_mol": 345.5}
{"substituent": "carboxy", "molecule": "O=C(NC(CO)C(=O)O)c1ccccc1", "product": "O=C(N[C-](CO)C(=O)O)c1ccccc1", "deprotonation_enthalpy_kcal_per_mol": 350.9}
{"substituent": "methoxycarbonyl", "molecule": "COC(=O)C(CO)NC(=O)c1ccccc1", "product": "COC(=O)[C-](CO)NC(=O)c1ccccc1", "deprotonation_enthalpy_kcal_per_mol": 351.2}
{"substituent": "cyano", "molecule": "N#CC(CO)NC(=O)c1ccccc1", "product": "N#C[C-](CO)NC(=O)c1ccccc1", "deprotonation_enthalpy_kcal_per_mol": 353.8}
{"substituent": "methylsulfonyl", "molecule": "CS(=O)(=O)C(CO)NC(=O)c1ccccc1", "product": "CS(=O)(=O)[C-](CO)NC(=O)c1ccccc1", "deprotonation_enthalpy_kcal_per_mol": 354.3}
{"substituent": "carbamoyl", "molecule": "NC(=O)C(CO)NC(=O)c1ccccc1", "product": "NC(=O)[C-](CO)NC(=O)c1ccccc1", "deprotonation_enthalpy_kcal_per_mol": 357.2}

Proton affinity:

{"substituent": "cyano", "molecule": "CSSCC#N", "product": "C[SH+]SCC#N", "proton_affinity_kcal_per_mol": 183.8}
{"substituent": "nitro", "molecule": "CSSC[N+](=O)[O-]", "product": "C[SH+]SC[N+](=O)[O-]", "proton_affinity_kcal_per_mol": 185.5}
{"substituent": "trifluoromethoxy", "molecule": "CSSCOC(F)(F)F", "product": "C[SH+]SCOC(F)(F)F", "proton_affinity_kcal_per_mol": 186.2}
{"substituent": "fluoro", "molecule": "CSSCF", "product": "C[SH+]SCF", "proton_affinity_kcal_per_mol": 186.7}
{"substituent": "trifluoromethyl", "molecule": "CSSCC(F)(F)F", "product": "C[SH+]SCC(F)(F)F", "proton_affinity_kcal_per_mol": 187.1}
{"substituent": "chloro", "molecule": "CSSCCl", "product": "C[SH+]SCCl", "proton_affinity_kcal_per_mol": 187.8}
{"substituent": "bromo", "molecule": "CSSCBr", "product": "C[SH+]SCBr", "proton_affinity_kcal_per_mol": 188.3}
{"substituent": "4-nitrophenyl", "molecule": "CSSCc1ccc([N+](=O)[O-])cc1", "product": "C[SH+]SCc1ccc([N+](=O)[O-])cc1", "proton_affinity_kcal_per_mol": 189.9}
{"substituent": "4-cyanophenyl", "molecule": "CSSCc1ccc(C#N)cc1", "product": "C[SH+]SCc1ccc(C#N)cc1", "proton_affinity_kcal_per_mol": 190.4}
{"substituent": "difluoromethyl", "molecule": "CSSCC(F)F", "product": "C[SH+]SCC(F)F", "proton_affinity_kcal_per_mol": 191.4}
{"substituent": "hydroxy", "molecule": "CSSCO", "product": "C[SH+]SCO", "proton_affinity_kcal_per_mol": 192.0}
{"substituent": "acetoxy", "molecule": "CSSCOC(C)=O", "product": "C[SH+]SCOC(C)=O", "proton_affinity_kcal_per_mol": 192.2}
{"substituent": "4-pyridyl", "molecule": "CSSCc1ccncc1", "product": "C[SH+]SCc1ccncc1", "proton_affinity_kcal_per_mol": 192.4}
{"substituent": "4-(trifluoromethyl)phenyl", "molecule": "CSSCc1ccc(C(F)(F)F)cc1", "product": "C[SH+]SCc1ccc(C(F)(F)F)cc1", "proton_affinity_kcal_per_mol": 192.8}
{"substituent": "cyanomethyl", "molecule": "CSSCCC#N", "product": "C[SH+]SCCC#N", "proton_affinity_kcal_per_mol": 192.9}
{"substituent": "methylsulfonyl", "molecule": "CSSCS(C)(=O)=O", "product": "C[SH+]SCS(C)(=O)=O", "proton_affinity_kcal_per_mol": 193.0}
{"substituent": "silyl", "molecule": "CSSC[SiH3]", "product": "C[SH+]SC[SiH3]", "proton_affinity_kcal_per_mol": 193.5}
{"substituent": "chloromethyl", "molecule": "CSSCCCl", "product": "C[SH+]SCCCl", "proton_affinity_kcal_per_mol": 193.8}
{"substituent": "methyl", "molecule": "CCSSC", "product": "CCS[SH+]C", "proton_affinity_kcal_per_mol": 193.9}
{"substituent": "allyl", "molecule": "C=CCCSSC", "product": "C=CCCS[SH+]C", "proton_affinity_kcal_per_mol": 194.8}
{"substituent": "phenoxy", "molecule": "CSSCOc1ccccc1", "product": "C[SH+]SCOc1ccccc1", "proton_affinity_kcal_per_mol": 194.9}
{"substituent": "4-chlorophenyl", "molecule": "CSSCc1ccc(Cl)cc1", "product": "C[SH+]SCc1ccc(Cl)cc1", "proton_affinity_kcal_per_mol": 194.9}
{"substituent": "vinyl", "molecule": "C=CCSSC", "product": "C=CCS[SH+]C", "proton_affinity_kcal_per_mol": 195.0}
{"substituent": "cyclobutyl", "molecule": "CSSCC1CCC1", "product": "C[SH+]SCC1CCC1", "proton_affinity_kcal_per_mol": 195.1}
{"substituent": "4-fluorophenyl", "molecule": "CSSCc1ccc(F)cc1", "product": "C[SH+]SCc1ccc(F)cc1", "proton_affinity_kcal_per_mol": 195.1}
{"substituent": "cyclopropyl", "molecule": "CSSCC1CC1", "product": "C[SH+]SCC1CC1", "proton_affinity_kcal_per_mol": 195.3}
{"substituent": "methylthio", "molecule": "CSCSSC", "product": "CSCS[SH+]C", "proton_affinity_kcal_per_mol": 195.3}
{"substituent": "isopropyl", "molecule": "CSSCC(C)C", "product": "C[SH+]SCC(C)C", "proton_affinity_kcal_per_mol": 195.4}
{"substituent": "tert-butyl", "molecule": "CSSCC(C)(C)C", "product": "C[SH+]SCC(C)(C)C", "proton_affinity_kcal_per_mol": 195.6}
{"substituent": "2-furyl", "molecule": "CSSCc1ccco1", "product": "C[SH+]SCc1ccco1", "proton_affinity_kcal_per_mol": 196.0}
{"substituent": "propargyl", "molecule": "C#CCCSSC", "product": "C#CCCS[SH+]C", "proton_affinity_kcal_per_mol": 196.1}
{"substituent": "dihydroxyboryl", "molecule": "CSSCB(O)O", "product": "C[SH+]SCB(O)O", "proton_affinity_kcal_per_mol": 196.8}
{"substituent": "phenyl", "molecule": "CSSCc1ccccc1", "product": "C[SH+]SCc1ccccc1", "proton_affinity_kcal_per_mol": 197.5}
{"substituent": "propynyl", "molecule": "CC#CCSSC", "product": "CC#CCS[SH+]C", "proton_affinity_kcal_per_mol": 198.2}
{"substituent": "methoxycarbonyl", "molecule": "COC(=O)CSSC", "product": "COC(=O)CS[SH+]C", "proton_affinity_kcal_per_mol": 198.3}
{"substituent": "acetyl", "molecule": "CSSCC(C)=O", "product": "C[SH+]SCC(C)=O", "proton_affinity_kcal_per_mol": 198.5}
{"substituent": "oxiranyl", "molecule": "CSSCC1CO1", "product": "C[SH+]SCC1CO1", "proton_affinity_kcal_per_mol": 198.6}
{"substituent": "dimethylphosphino", "molecule": "CSSCP(C)C", "product": "C[SH+]SCP(C)C", "proton_affinity_kcal_per_mol": 198.8}
{"substituent": "2-hydroxyethyl", "molecule": "CSSCCCO", "product": "C[SH+]SCCCO", "proton_affinity_kcal_per_mol": 199.4}
{"substituent": "benzyl", "molecule": "CSSCCc1ccccc1", "product": "C[SH+]SCCc1ccccc1", "proton_affinity_kcal_per_mol": 203.3}